Computed tautomers (gas phase, 298.15 K, from a machine-learned potential, ±1.5 kJ/mol)

| tautomer A | tautomer B | ΔH (A to B) (kJ/mol) | ΔG (A to B) (kJ/mol) | B at equilibrium (%) |
| --- | --- | --- | --- | --- |
| OCc1csc(S)n1 | OCc1csc(=S)[nH]1 | -10.4 | -7.8 | 96 |
| OCc1nc(O)cs1 | O=C1CSC(CO)=N1 | -7.7 | -9.2 | 98 |